Molecules in contact, calculated (isolated molecules, best geometry found, against the relaxed molecules far apart, ±0.004 eV):

pair: binding energy (eV), closest contact
N=C=NCC=O with tetrahydrofuran (C1CCOC1): 0.307, H···O 1.85 Å
[SiH3]/C=C/C1CC1 with ethylene oxide (C1CO1): 0.175, H···H 2.47 Å
N-methylacetamide (CNC(C)=O) with carbon dioxide (O=C=O): 0.177, H···O 2.63 Å
C#CCC=C=O with hydrogen cyanide (C#N): 0.153, H···N 2.63 Å
C/C(O)=C/CF with acetic acid (CC(=O)O): 0.499, F···H 1.73 Å
OBC[C@@H]1CO1 with methanethiol (CS): 0.203, H···S 2.34 Å
hydroxide ([OH-]) with cyclopentane (C1CCCC1): 0.543, O···H 2.15 Å
C=CCC(O)O with toluene (Cc1ccccc1): 0.186, H···C 2.49 Å
C#C/C=C/CO with thiophene (c1ccsc1): 0.245, H···C 2.39 Å
CC[C@@H]1CS1 with formaldehyde (C=O): 0.223, H···O 2.49 Å
CC(=C=O)C=O with methane (C): 0.062, H···H 2.64 Å
CO[C@@](C)(O)S with methyl formate (COC=O): 0.337, H···O 1.84 Å